## Bond dissociation enthalpy by substituent (computed, isolated molecules, 298.15 K, from a machine-learned potential, ±2 kJ/mol)

{"substituent": "acetoxy", "molecule": "COCNC(=O)C(N)OC(C)=O", "product": "COCNC(=O)C([NH])OC(C)=O + [H]", "bond_dissociation_enthalpy_kj_per_mol": 436.1}
{"substituent": "hydroxymethyl", "molecule": "COCNC(=O)C(N)CO", "product": "COCNC(=O)C([NH])CO + [H]", "bond_dissociation_enthalpy_kj_per_mol": 427.1}
{"substituent": "ethynyl", "molecule": "C#CC(N)C(=O)NCOC", "product": "C#CC([NH])C(=O)NCOC + [H]", "bond_dissociation_enthalpy_kj_per_mol": 425.1}
{"substituent": "phenyl", "molecule": "COCNC(=O)C(N)c1ccccc1", "product": "COCNC(=O)C([NH])c1ccccc1 + [H]", "bond_dissociation_enthalpy_kj_per_mol": 424.5}
{"substituent": "hydroxy", "molecule": "COCNC(=O)C(N)O", "product": "COCNC(=O)C([NH])O + [H]", "bond_dissociation_enthalpy_kj_per_mol": 428.3}
{"substituent": "4-methoxyphenyl", "molecule": "COCNC(=O)C(N)c1ccc(OC)cc1", "product": "COCNC(=O)C([NH])c1ccc(OC)cc1 + [H]", "bond_dissociation_enthalpy_kj_per_mol": 414.4}
{"substituent": "methoxy", "molecule": "COCNC(=O)C(N)OC", "product": "COCNC(=O)C([NH])OC + [H]", "bond_dissociation_enthalpy_kj_per_mol": 420.2}
{"substituent": "ethyl", "molecule": "CCC(N)C(=O)NCOC", "product": "CCC([NH])C(=O)NCOC + [H]", "bond_dissociation_enthalpy_kj_per_mol": 419.2}
{"substituent": "benzyl", "molecule": "COCNC(=O)C(N)Cc1ccccc1", "product": "COCNC(=O)C([NH])Cc1ccccc1 + [H]", "bond_dissociation_enthalpy_kj_per_mol": 425.6}
{"substituent": "cyclopropyl", "molecule": "COCNC(=O)C(N)C1CC1", "product": "COCNC(=O)C([NH])C1CC1 + [H]", "bond_dissociation_enthalpy_kj_per_mol": 424.1}
{"substituent": "chloro", "molecule": "COCNC(=O)C(N)Cl", "product": "COCNC(=O)C([NH])Cl + [H]", "bond_dissociation_enthalpy_kj_per_mol": 436.0}
{"substituent": "amino", "molecule": "COCNC(=O)C(N)N", "product": "COCNC(=O)C([NH])N + [H]", "bond_dissociation_enthalpy_kj_per_mol": 421.8}
{"substituent": "vinyl", "molecule": "C=CC(N)C(=O)NCOC", "product": "C=CC([NH])C(=O)NCOC + [H]", "bond_dissociation_enthalpy_kj_per_mol": 423.6}
{"substituent": "tert-butyl", "molecule": "COCNC(=O)C(N)C(C)(C)C", "product": "COCNC(=O)C([NH])C(C)(C)C + [H]", "bond_dissociation_enthalpy_kj_per_mol": 419.1}
{"substituent": "methyl", "molecule": "COCNC(=O)C(C)N", "product": "COCNC(=O)C(C)[NH] + [H]", "bond_dissociation_enthalpy_kj_per_mol": 421.1}
{"substituent": "formyl", "molecule": "COCNC(=O)C(N)C=O", "product": "COCNC(=O)C([NH])C=O + [H]", "bond_dissociation_enthalpy_kj_per_mol": 427.6}
{"substituent": "dimethylamino", "molecule": "COCNC(=O)C(N)N(C)C", "product": "COCNC(=O)C([NH])N(C)C + [H]", "bond_dissociation_enthalpy_kj_per_mol": 421.2}
{"substituent": "acetyl", "molecule": "COCNC(=O)C(N)C(C)=O", "product": "COCNC(=O)C([NH])C(C)=O + [H]", "bond_dissociation_enthalpy_kj_per_mol": 428.2}
{"substituent": "carbamoyl", "molecule": "COCNC(=O)C(N)C(N)=O", "product": "COCNC(=O)C([NH])C(N)=O + [H]", "bond_dissociation_enthalpy_kj_per_mol": 424.5}
{"substituent": "H", "molecule": "COCNC(=O)CN", "product": "COCNC(=O)C[NH] + [H]", "bond_dissociation_enthalpy_kj_per_mol": 417.6}